# Conformers (calculated, isolated molecules, atoms numbered as in the SMILES, hydrogens last, from a machine-learned potential, ±0.1 kcal/mol)

## C=C[C@H](C#CC)C[C@@H](C=C)[C@H]1CO1

conformer: shape | relative energy (kcal/mol)
1: C1-C2-C3-C4 4°; C2-C3-C7-C8 -173°; C3-C7-C8-C9 66°; C7-C8-C9-C10 -117°; C7-C8-C11-C12 90° | 0.00
2: C1-C2-C3-C4 4°; C2-C3-C7-C8 -174°; C3-C7-C8-C9 69°; C7-C8-C9-C10 -117°; C7-C8-C11-C12 -27° | 0.29
3: C1-C2-C3-C4 3°; C2-C3-C7-C8 -178°; C3-C7-C8-C9 62°; C7-C8-C9-C10 125°; C7-C8-C11-C12 91° | 0.99
4: C1-C2-C3-C4 -119°; C2-C3-C7-C8 -58°; C3-C7-C8-C9 178°; C7-C8-C9-C10 -113°; C7-C8-C11-C12 -139° | 1.33
5: C1-C2-C3-C4 -114°; C2-C3-C7-C8 -64°; C3-C7-C8-C9 173°; C7-C8-C9-C10 -120°; C7-C8-C11-C12 99° | 1.42

## C=C[C@H](C#CC)C[C@@H](C=C)[C@@H]1CO1

1: C1-C2-C3-C4 3°; C2-C3-C7-C8 -174°; C3-C7-C8-C9 64°; C7-C8-C9-C10 -115°; C7-C8-C11-C12 141° | 0.00
2: C1-C2-C3-C4 -129°; C2-C3-C7-C8 -68°; C3-C7-C8-C9 174°; C7-C8-C9-C10 -119°; C7-C8-C11-C12 152° | 0.72
3: C1-C2-C3-C4 -128°; C2-C3-C7-C8 -67°; C3-C7-C8-C9 172°; C7-C8-C9-C10 7°; C7-C8-C11-C12 151° | 0.85
4: C1-C2-C3-C4 -123°; C2-C3-C7-C8 -178°; C3-C7-C8-C9 63°; C7-C8-C9-C10 -129°; C7-C8-C11-C12 -109° | 1.71
5: C1-C2-C3-C4 2°; C2-C3-C7-C8 55°; C3-C7-C8-C9 67°; C7-C8-C9-C10 -132°; C7-C8-C11-C12 141° | 1.72

## CC(=O)Oc1ncc[nH]1

1: C1-C2-O4-C5 -180°; C2-O4-C5-N6 179°; hydrogen bond N9-H···O3 2.03 Å | 0.00
2: C1-C2-O4-C5 0°; C2-O4-C5-N6 0° | 5.24